Electron affinities of radicals, calculated (gas phase, 298.15 K, ±2 kJ/mol)

| radical | anion | electron affinity (kJ/mol) |
| --- | --- | --- |
| FC(F)C1=N[N]C=N1 | FC(F)c1nc[n-]n1 | 385.8 |
| C1[N]C2CCNC2CN1 | C1[N-]C2CCNC2CN1 | 114.4 |
| C1CC2NC[N]CC2N1 | C1CC2NC[N-]CC2N1 | 102.0 |
| C1CC2NCNCC2[N]1 | C1CC2NCNCC2[N-]1 | 63.3 |
| N#Cc1ccc2ccc([NH])nc2c1 | N#Cc1ccc2ccc([NH-])nc2c1 | 276.1 |
| [NH]c1nc(C2CC2)c[nH]1 | [NH-]c1nc(C2CC2)c[nH]1 | 134.1 |
| NC1=NC(C2CC2)=C[N]1 | Nc1nc(C2CC2)c[n-]1 | 174.1 |
| N#C[CH]C1C=COC=C1 | N#C[CH-]C1C=COC=C1 | 165.6 |
| CC[N]C(=O)C(N)C(C)(C)C | CC[N-]C(=O)C(N)C(C)(C)C | 282.5 |
| CCNC(=O)[C](N)C(C)(C)C | CCNC(=O)[C-](N)C(C)(C)C | 94.2 |
| COC(=O)c1ccc(C([NH])=O)s1 | COC(=O)c1ccc(C([NH-])=O)s1 | 329.2 |
| CC1CC([NH])CCCN1 | CC1CC([NH-])CCCN1 | 105.5 |
| CC1CC(N)CCC[N]1 | CC1CC(N)CCC[N-]1 | 85.3 |
| CSC1CC[N]CC1 | CSC1CC[N-]CC1 | 98.4 |
| [CH2]C(=O)Nc1cccc(CCc2ccccc2)c1 | [CH2-]C(=O)Nc1cccc(CCc2ccccc2)c1 | 189.6 |
| CC(=O)[N]c1cccc(CCc2ccccc2)c1 | CC(=O)[N-]c1cccc(CCc2ccccc2)c1 | 260.7 |
| [CH2]C(=O)Cc1ccc2ccnc(S(N)(=O)=O)c2c1 | [CH2-]C(=O)Cc1ccc2ccnc(S(N)(=O)=O)c2c1 | 264.1 |
| CC(=O)[CH]c1ccc2ccnc(S(N)(=O)=O)c2c1 | CC(=O)[CH-]c1ccc2ccnc(S(N)(=O)=O)c2c1 | 252.6 |
| CC(=O)Cc1ccc2ccnc(S([NH])(=O)=O)c2c1 | CC(=O)Cc1ccc2ccnc(S([NH-])(=O)=O)c2c1 | 348.3 |